Calculated conformers (gas phase, atoms numbered as in the SMILES, hydrogens last, ±0.1 kcal/mol)

C=C[C@H]([SiH3])C[C@H](C=C)P(C)C

conformer,shape,relative energy (kcal/mol)
1,C1-C2-C3-Si4 -107°; C2-C3-C5-C6 -63°; C3-C5-C6-C7 -64°; C5-C6-C7-C8 122°; C5-C6-P9-C10 -72°,0.00
2,C1-C2-C3-Si4 -109°; C2-C3-C5-C6 -64°; C3-C5-C6-C7 -64°; C5-C6-C7-C8 131°; C5-C6-P9-C10 79°,0.17
3,C1-C2-C3-Si4 101°; C2-C3-C5-C6 -67°; C3-C5-C6-C7 -64°; C5-C6-C7-C8 124°; C5-C6-P9-C10 -70°,0.43
4,C1-C2-C3-Si4 -107°; C2-C3-C5-C6 -61°; C3-C5-C6-C7 -66°; C5-C6-C7-C8 -25°; C5-C6-P9-C10 174°,1.11
5,C1-C2-C3-Si4 -108°; C2-C3-C5-C6 -67°; C3-C5-C6-C7 -71°; C5-C6-C7-C8 -17°; C5-C6-P9-C10 45°,1.76

C[Si](C)(C)c1cnc(Oc2ccccc2)s1

conformer,shape,relative energy (kcal/mol)
1,C1-Si2-C5-C6 1°; N7-C8-O9-C10 -10°; C8-O9-C10-C11 -47°,0.00
2,C1-Si2-C5-C6 -7°; N7-C8-O9-C10 -5°; C8-O9-C10-C11 -87°,0.16
3,C1-Si2-C5-C6 -4°; N7-C8-O9-C10 -179°; C8-O9-C10-C11 -103°,0.44
4,C1-Si2-C5-C6 -118°; N7-C8-O9-C10 -171°; C8-O9-C10-C11 -106°,0.44

O=C[C@H](O)[C@H](O)c1cccs1

conformer,shape,relative energy (kcal/mol)
1,O1-C2-C3-O4 -5°; C2-C3-O4-H14 8°; C2-C3-C5-O6 62°; C3-C5-O6-H16 49°; C3-C5-C7-C8 -71°; hydrogen bond O4-H···O1 2.01 Å; hydrogen bond O6-H···O4 2.30 Å,0.00
2,O1-C2-C3-O4 -5°; C2-C3-O4-H14 9°; C2-C3-C5-O6 61°; C3-C5-O6-H16 51°; C3-C5-C7-C8 114°; hydrogen bond O4-H···O1 2.01 Å,0.03
3,O1-C2-C3-O4 -1°; C2-C3-O4-H14 -3°; C2-C3-C5-O6 177°; C3-C5-O6-H16 -50°; C3-C5-C7-C8 -118°; hydrogen bond O4-H···O1 2.05 Å,1.25
4,O1-C2-C3-O4 1°; C2-C3-O4-H14 0°; C2-C3-C5-O6 -56°; C3-C5-O6-H16 -165°; C3-C5-C7-C8 -109°; hydrogen bond O4-H···O1 2.02 Å,1.55

O=C[C@H](O)[C@@H](O)c1cccs1

conformer,shape,relative energy (kcal/mol)
1,O1-C2-C3-O4 4°; C2-C3-O4-H14 -4°; C2-C3-C5-O6 176°; C3-C5-O6-H16 -48°; C3-C5-C7-C8 -72°; hydrogen bond O4-H···O1 2.03 Å; hydrogen bond O6-H···O4 2.20 Å,0.00
2,O1-C2-C3-O4 -2°; C2-C3-O4-H14 -1°; C2-C3-C5-O6 -69°; C3-C5-O6-H16 -180°; C3-C5-C7-C8 80°; hydrogen bond O4-H···O1 2.03 Å,0.31
3,O1-C2-C3-O4 -6°; C2-C3-O4-H14 9°; C2-C3-C5-O6 63°; C3-C5-O6-H16 50°; C3-C5-C7-C8 -76°; hydrogen bond O4-H···O1 2.03 Å; hydrogen bond O6-H···O4 2.28 Å,1.15
4,O1-C2-C3-O4 174°; C2-C3-O4-H14 -80°; C2-C3-C5-O6 72°; C3-C5-O6-H16 167°; C3-C5-C7-C8 129°; hydrogen bond O4-H···O6 2.13 Å,1.67
5,O1-C2-C3-O4 166°; C2-C3-O4-H14 -76°; C2-C3-C5-O6 -62°; C3-C5-O6-H16 49°; C3-C5-C7-C8 -91°; hydrogen bond O6-H···O1 1.98 Å,2.67

C1CC[C@H]2SCC[C@H]3NCC[C@]32CC1

conformer,shape,relative energy (kcal/mol)
1,C3 on C4 equatorial; N9 on C8 equatorial; C11 on C12 axial; C13 on C12 equatorial,0.00
2,C3 on C4 equatorial; N9 on C8 equatorial; C11 on C12 axial; C13 on C12 equatorial,0.83
3,differs in other angles,1.54
4,differs in other angles,2.98

C1CC[C@H]2SCC[C@@H]3NCC[C@]23CC1

conformer,shape,relative energy (kcal/mol)
1,C3 on C4 equatorial; N9 on C8 axial; C11 on C12 equatorial; C13 on C12 axial,0.00
2,C3 on C4 axial; N9 on C8 equatorial; C11 on C12 axial; C13 on C12 equatorial,2.44
3,differs in other angles,2.77
4,differs in other angles,4.97
5,differs in other angles,7.22